# Computed vibrations (gas phase, harmonic)

## C=C[C@H]1CC[C@H](N(C(F)F)S(=O)(=O)c2cnc(C)nn2)CC1, C13H18F2N4O2S

Vibrational wavenumbers, cm⁻¹: 18, 26, 36, 53, 67, 72, 79, 95, 107, 138, 160, 174, 183, 214, 239, 266, 275, 287, 307, 321, 348, 365, 379, 386, 414, 446, 453, 457, 507, 526, 554, 569, 589, 617, 636, 657, 662, 702, 790, 800, 807, 851, 879, 917, 919, 936, 959, 975, 977, 1005, 1025, 1028, 1050, 1054, 1064, 1066, 1074, 1077, 1086, 1087, 1130, 1149, 1159, 1171, 1201, 1217, 1241, 1255, 1277, 1290, 1302, 1317, 1326, 1338, 1338, 1343, 1378, 1379, 1388, 1399, 1401, 1410, 1415, 1435, 1448, 1459, 1469, 1486, 1489, 1489, 1494, 1500, 1511, 1552, 1586, 1691, 2984, 3022, 3027, 3051, 3054, 3059, 3078, 3082, 3091, 3106, 3115, 3130, 3134, 3156, 3173, 3180, 3205, 3241
Zero-point energy: 198.9 kcal/mol
Entropy at 298.15 K (vibrations below 60 cm^-1 counted as 60): 635.1 J/(mol K)
Rotational constants (GHz): 0.396, 0.170, 0.146

## C[C@@](CCl)(OC(F)(F)F)c1nnsc1OC(F)(F)F, C7H5ClF6N2O2S

Vibrational wavenumbers, cm⁻¹: 29, 33, 47, 61, 77, 81, 89, 116, 176, 185, 198, 230, 256, 281, 284, 332, 341, 360, 387, 448, 461, 475, 510, 539, 564, 582, 611, 630, 634, 678, 691, 706, 716, 769, 800, 830, 853, 894, 923, 939, 985, 1012, 1127, 1157, 1196, 1220, 1223, 1228, 1242, 1246, 1292, 1305, 1310, 1330, 1335, 1360, 1423, 1476, 1500, 1512, 1572, 3074, 3100, 3158, 3169, 3174
Zero-point energy: 86.5 kcal/mol
Entropy at 298.15 K (vibrations below 60 cm^-1 counted as 60): 571.0 J/(mol K)
Rotational constants (GHz): 0.391, 0.272, 0.234